Relaxed molecules, calculated positions (Å). Atoms in the order of the SMILES, hydrogens last

atom x y z
N1 -1.549 -0.343 -5.019
C2 -1.215 -0.257 -3.914
C3 -0.805 -0.150 -2.543
C4 -0.373 1.079 -2.044
C5 0.017 1.183 -0.718
C6 -0.015 0.058 0.096
N7 0.410 0.172 1.461
C8 1.768 0.335 1.695
O9 2.575 0.513 0.823
O10 2.057 0.267 3.000
C11 -0.513 -0.087 2.515
F12 -1.742 -0.117 2.016
F13 -0.291 -1.258 3.114
F14 -0.474 0.853 3.449
C15 -0.431 -1.172 -0.398
C16 -0.837 -1.276 -1.719
H17 -0.348 1.942 -2.691
H18 0.357 2.125 -0.314
H19 3.011 0.393 3.064
H20 -0.437 -2.037 0.248
H21 -1.167 -2.224 -2.118

Bonds of each atom but hydrogen, with their lengths:
N1: C2 1.158
C2: N1 1.158, C3 1.435
C3: C2 1.435, C4 1.395, C16 1.396
C4: C3 1.395, C5 1.386, H17 1.079
C5: C4 1.386, C6 1.389, H18 1.080
C6: C5 1.389, N7 1.434, C15 1.389
N7: C6 1.434, C8 1.388, C11 1.425
C8: N7 1.388, O9 1.201, O10 1.338
O9: C8 1.201
O10: C8 1.338, H19 0.964
C11: N7 1.425, F12 1.327, F13 1.334, F14 1.326
F12: C11 1.327
F13: C11 1.334
F14: C11 1.326
C15: C6 1.389, C16 1.386, H20 1.080
C16: C3 1.396, C15 1.386, H21 1.080

Double bond: C8=O9
Triple bond: N1#C2
Aromatic bonds: C3:C4, C3:C16, C4:C5, C5:C6, C6:C15, C15:C16

SMILES: N#Cc1ccc(N(C(=O)O)C(F)(F)F)cc1

atom x y z
C1 -1.315 -3.148 1.419
O2 -1.872 -3.012 0.125
C3 -1.071 -2.443 -0.802
C4 0.186 -2.018 -0.646
C5 0.948 -1.394 -1.752
C6 0.288 -0.510 -2.764
C7 1.217 0.111 -1.756
C8 0.750 0.975 -0.649
C9 -0.591 1.077 -0.267
C10 -0.971 1.878 0.801
C11 0.005 2.585 1.487
N12 -0.391 3.436 2.611
O13 0.489 4.055 3.192
O14 -1.578 3.476 2.903
C15 1.344 2.514 1.135
C16 1.703 1.706 0.068
H17 -2.088 -3.589 2.038
H18 -1.030 -2.173 1.819
H19 -0.441 -3.799 1.399
H20 -1.586 -2.356 -1.749
H21 0.697 -2.126 0.301
H22 1.789 -1.973 -2.115
H23 -0.768 -0.317 -2.650
H24 0.629 -0.555 -3.788
H25 2.195 0.383 -2.129
H26 -1.352 0.530 -0.802
H27 -2.003 1.966 1.102
H28 2.073 3.083 1.690
H29 2.745 1.639 -0.219

Bonds of each atom but hydrogen, with their lengths:
C1: O2 1.415, H17 1.084, H18 1.092, H19 1.090
O2: C1 1.415, C3 1.351
C3: O2 1.351, C4 1.336, H20 1.081
C4: C3 1.336, C5 1.481, H21 1.081
C5: C4 1.481, C6 1.497, C7 1.529, H22 1.084
C6: C5 1.497, C7 1.505, H23 1.080, H24 1.080
C7: C5 1.529, C6 1.505, C8 1.480, H25 1.081
C8: C7 1.480, C9 1.398, C16 1.399
C9: C8 1.398, C10 1.388, H26 1.079
C10: C9 1.388, C11 1.387, H27 1.079
C11: C10 1.387, N12 1.464, C15 1.386
N12: C11 1.464, O13 1.223, O14 1.223
O13: N12 1.223
O14: N12 1.223
C15: C11 1.386, C16 1.386, H28 1.079
C16: C8 1.399, C15 1.386, H29 1.083

Double bonds: C3=C4, N12=O13
Aromatic bonds: C8:C9, C8:C16, C9:C10, C10:C11, C11:C15, C15:C16

SMILES: CO/C=C/[C@H]1C[C@H]1c1ccc([N+](=O)[O-])cc1